Geometry (calculated, isolated molecules, Å, at the energy minimum)

17
C5H10OSi
H -1.856 1.231 -0.106
C -0.834 0.879 -0.051
C 1.145 0.210 0.080
H -1.159 0.071 -3.341
Si -0.042 -0.392 -2.491
H 0.306 0.461 3.024
C -0.374 -0.047 2.342
O -0.158 -1.437 2.564
H 1.162 -0.541 -3.334
H 0.624 1.764 -1.457
H -0.687 -1.917 1.924
H 1.977 0.849 0.372
C -0.097 0.342 0.936
H 1.512 -0.807 -0.069
H -0.392 -1.708 -1.914
H -1.396 0.240 2.607
C 0.270 0.800 -1.087

Structure: OCC1=C[C@H]([SiH3])C1

18
C6H7F3O2
O -0.588 -0.886 2.332
H -0.199 1.527 1.383
H 2.248 -0.124 0.678
C 0.804 -0.876 2.077
F -2.224 1.201 -3.255
H -1.028 -1.222 1.547
C 1.164 -0.156 0.791
H 1.174 2.057 0.362
C 0.426 -0.608 -0.463
C -1.432 0.448 -2.519
C 0.487 1.244 0.588
H 1.258 -0.368 2.927
F -2.119 -0.615 -2.107
H 1.201 -1.896 2.045
C -0.141 0.595 -0.600
O -0.991 1.202 -1.486
H 0.396 -1.532 -1.018
F -0.435 0.006 -3.281

Structure: OC[C@H]1C=C(OC(F)(F)F)C1

28
C12H14O2
H 2.273 -2.876 0.330
H -0.064 5.339 1.473
O -0.587 0.731 -0.942
O 2.057 -3.052 -1.724
C 0.014 2.988 -0.970
C -1.155 -0.371 -0.264
C 0.162 4.217 -0.350
C 0.302 -3.627 -0.133
H -0.154 -4.285 -0.872
H 0.757 -0.630 0.838
H 1.589 -2.220 -1.836
H -0.935 3.404 2.743
C -0.481 1.900 -0.250
H 2.261 -4.504 -0.352
H -2.140 -0.103 0.126
H 0.158 -4.065 0.858
C -1.088 -1.631 -1.082
H 0.271 2.846 -2.010
H -1.528 -1.901 -2.031
C 1.799 -3.522 -0.416
H -1.197 1.216 1.666
H 0.543 5.055 -0.917
C -0.823 2.049 1.092
C -0.670 3.294 1.701
C -0.323 -2.281 -0.190
C -0.225 -1.098 0.761
C -0.180 4.379 0.992
H -0.637 -1.251 1.759

Structure: OCCC1=C[C@H](Oc2ccccc2)C1

28
C12H14O2
C -1.188 1.554 -0.174
H -0.937 0.928 -2.322
C 3.136 -3.034 1.712
C -2.675 1.285 -0.300
C 2.499 -3.570 0.599
C -3.403 2.356 -1.092
C -0.355 1.303 -1.480
H -2.824 0.316 -0.787
H 1.378 -3.128 -1.196
H 0.266 2.137 -1.804
H -3.123 1.207 0.696
H -4.441 2.062 -1.265
H -1.018 2.550 0.237
C 1.907 -1.364 -0.121
H -0.332 0.029 1.459
C 1.878 -2.735 -0.323
H 2.482 -4.640 0.446
H -2.931 2.487 -2.066
C 3.156 -1.656 1.901
O -3.344 3.634 -0.472
H 3.658 -1.234 2.760
C -0.350 0.458 0.469
H -3.832 3.584 0.352
C 0.341 0.260 -0.663
C 2.543 -0.811 0.983
O 1.335 -0.553 -1.088
H 3.618 -3.686 2.427
H 2.557 0.261 1.112

Structure: OCC[C@H]1C=C(Oc2ccccc2)C1

17
C6H10O
O -2.508 -0.698 -0.099
H -1.273 -0.551 1.563
H -0.195 -0.827 -1.254
H -0.169 1.516 0.695
H -2.395 0.800 1.333
C -0.692 0.829 0.024
C 1.350 -0.766 0.354
H 1.619 1.224 -2.107
C 2.405 -0.019 -0.435
H 1.239 -0.460 1.395
H 1.401 -1.853 0.305
C -1.749 0.088 0.813
C 0.317 -0.102 -0.621
H 3.482 0.021 -0.351
H -3.169 -1.184 0.397
C 1.523 0.548 -1.269
H -1.186 1.432 -0.741

Structure: OCC[C@H]1C=CC1

11
C4H5BrS
H -0.656 -0.656 1.748
C -0.131 1.124 0.482
H -0.333 0.908 -1.860
Br 1.342 2.376 0.767
C -0.031 -0.746 -0.380
S 0.002 -2.368 -0.994
C -0.189 0.496 -0.873
C 0.108 -0.298 1.060
H 1.097 -0.433 1.491
H -0.195 -2.045 -2.278
H -1.016 1.643 0.838

Structure: SC1=C[C@H](Br)C1